**Computed geometry (gas phase, Å, at the energy minimum)**

28
C9H17OP
H 2.2308 -0.3353 1.6166
C -2.2621 0.6975 -1.5663
H 0.4948 -1.4557 -0.7584
H -3.1369 2.2742 -0.4648
H -1.4596 -0.0105 -1.6944
P 0.2555 0.9077 2.2997
H 0.3041 -1.0637 -3.2405
C -2.3313 1.5587 -0.5501
C 1.4373 0.4201 -1.1945
H 0.8692 -1.4463 1.8846
H -1.4738 -0.8048 2.6624
H 2.1922 0.8918 -1.8160
H 2.0574 -1.1279 -3.3754
H -0.9542 -0.0359 4.1759
C 1.3361 -1.0676 -1.3329
C -1.1934 0.1418 3.1280
H -3.0433 0.7256 -2.3089
C -0.3663 0.7984 0.5436
C 1.3729 -0.5501 2.2518
H 1.7375 -0.7413 3.2603
H -0.7195 -0.2205 0.3575
H 1.1613 -2.5676 -2.8941
H 0.8761 2.2862 -0.4385
H 2.2327 -1.5278 -0.9088
C 1.2057 -1.4842 -2.7961
H -2.0365 0.8277 3.0805
C 0.6953 1.2174 -0.4207
O -1.4822 1.6920 0.4992
SMILES: C=CO[C@@H](/C=C\CC)P(C)C